**Conformers, computed (gas phase, atoms numbered as in the SMILES, hydrogens last, machine-learned potential, ±0.004 eV)**

CC(C)(C)c1nc(NO)n(C(N)=O)n1

conformer,shape,ΔE (eV)
1,C1-C2-C5-N6 -60°; N6-C7-N8-O9 -21°; C7-N8-O9-H25 16°; C7-N10-C11-N12 -178°; N10-C11-N12-H26 5°; hydrogen bond N8-H···O13 2.17 Å; hydrogen bond O9-H···N6 2.08 Å,0.000
2,C1-C2-C5-N6 -120°; N6-C7-N8-O9 22°; C7-N8-O9-H25 -18°; C7-N10-C11-N12 178°; N10-C11-N12-H26 -4°; hydrogen bond N8-H···O13 2.17 Å; hydrogen bond O9-H···N6 2.08 Å,0.063

CC(C)(C)c1nc(O)cnc1[Si@](C)(CNN)CSCO

conformer,shape,ΔE (eV)
1,C1-C2-C5-N6 -121°; N6-C7-O8-H30 -1°; N10-C11-Si12-C13 175°; C11-Si12-C14-N15 93°; Si12-C14-N15-N16 -55°,0.000
2,C1-C2-C5-N6 -132°; N6-C7-O8-H30 -1°; N10-C11-Si12-C13 -139°; C11-Si12-C14-N15 -51°; Si12-C14-N15-N16 -178°; hydrogen bond O20-H···N10 1.98 Å,0.005
3,C1-C2-C5-N6 12°; N6-C7-O8-H30 0°; N10-C11-Si12-C13 -85°; C11-Si12-C14-N15 -178°; Si12-C14-N15-N16 149°,0.091
4,C1-C2-C5-N6 8°; N6-C7-O8-H30 0°; N10-C11-Si12-C13 -75°; C11-Si12-C14-N15 177°; Si12-C14-N15-N16 -87°,0.096
5,C1-C2-C5-N6 -130°; N6-C7-O8-H30 0°; N10-C11-Si12-C13 -147°; C11-Si12-C14-N15 178°; Si12-C14-N15-N16 -73°,0.145

CC(C)(C)c1nc(OC#Cc2nc[nH]c2[Si](C)(C)C)ns1

conformer,shape,ΔE (eV)
1,C1-C2-C5-N6 65°; N6-C7-O8-C9 -179°; N14-C15-Si16-C17 -4°,0.000
2,C1-C2-C5-N6 168°; N6-C7-O8-C9 -7°; N14-C15-Si16-C17 -1°,0.018
3,C1-C2-C5-N6 -173°; N6-C7-O8-C9 -179°; N14-C15-Si16-C17 -120°,0.064
4,C1-C2-C5-N6 -179°; N6-C7-O8-C9 4°; N14-C15-Si16-C17 -121°,0.078
5,C1-C2-C5-N6 179°; N6-C7-O8-C9 -1°; N14-C15-Si16-C17 -121°,0.079